**Calculated tautomers (gas phase, 298.15 K, ±1.4 kJ/mol)**

{"tautomer_a": "C=C(O)OBC", "tautomer_b": "CBOC(C)=O", "delta_h_a_to_b_kj_per_mol": -91.5, "delta_g_a_to_b_kj_per_mol": -93.5, "b_at_equilibrium": ">99"}
{"tautomer_a": "C=C(O)BCF", "tautomer_b": "CC(=O)BCF", "delta_h_a_to_b_kj_per_mol": -9.7, "delta_g_a_to_b_kj_per_mol": -14.5, "b_at_equilibrium": ">99"}
{"tautomer_a": "CC(O)=CBC(F)F", "tautomer_b": "CC(=O)CBC(F)F", "delta_h_a_to_b_kj_per_mol": 5.2, "delta_g_a_to_b_kj_per_mol": 2.1, "b_at_equilibrium": 30}
{"tautomer_a": "C=C(O)CBC(F)F", "tautomer_b": "CC(=O)CBC(F)F", "delta_h_a_to_b_kj_per_mol": -50.1, "delta_g_a_to_b_kj_per_mol": -51.5, "b_at_equilibrium": ">99"}
{"tautomer_a": "CC(O)=CBCCl", "tautomer_b": "CC(=O)CBCCl", "delta_h_a_to_b_kj_per_mol": -7.9, "delta_g_a_to_b_kj_per_mol": -11.1, "b_at_equilibrium": 99}
{"tautomer_a": "C=C(O)CBCCl", "tautomer_b": "CC(=O)CBCCl", "delta_h_a_to_b_kj_per_mol": -57.2, "delta_g_a_to_b_kj_per_mol": -62.7, "b_at_equilibrium": ">99"}